Reaction thermochemistry (computed, isolated molecules, 298.15 K, ±0.6 kcal/mol)

| reaction | heat of reaction (kcal/mol) | Gibbs energy of reaction (kcal/mol) | log10 K |
| --- | --- | --- | --- |
| CS(=O)(=O)CC=NCS + C ⇌ CC=NCS + CS(C)(=O)=O | 2.5 | 0.2 | -0.1 |
| CCC#CCO + [H][H] ⇌ CCC=CCO | -40.7 | -31.2 | 22.9 |
| COc1ncccc1F + ClCl ⇌ COc1nc(Cl)ccc1F + Cl | -29.8 | -29.3 | 21.5 |
| CC(=O)C(=O)CCC=O + CN ⇌ CN=C(C)C(=O)CCC=O + O | -4.5 | -3.4 | 2.5 |
| CC(CCl)O[N+](=O)[O-] + ClCl ⇌ O=[N+]([O-])OC(CCl)CCl + Cl | -25.5 | -24.8 | 18.2 |
| O=C(O)CC=NCO + ClCl ⇌ O=C(O)CC=NC(O)Cl + Cl | -33.2 | -32.8 | 24.0 |
| NNc1ccccc1 + ClCl ⇌ NNc1cccc(Cl)c1 + Cl | -29.8 | -29.4 | 21.5 |
| O=C(O)C1NC1NO + C ⇌ CC1NC1NO + O=CO | 9.8 | 7.7 | -5.7 |
| O=C1CC(S)CCN1S + ClCl ⇌ O=C1CC(S)C(Cl)CN1S + Cl | -29.1 | -28.2 | 20.7 |
| C#CC(C)CCC=C + ClCl ⇌ C#CC(C)(Cl)CCC=C + Cl | -28.9 | -28.3 | 20.8 |
| COC(=O)C=CC=C=O + Cl ⇌ COC(=O)CC(Cl)C=C=O | -6.7 | 3.1 | -2.3 |
| C#CC(=O)CCC(=O)O + NO ⇌ C#CC(CCC(=O)O)=NO + O | -12.0 | -10.7 | 7.8 |